## Computed heats of reaction (isolated molecules, 298.15 K, from a machine-learned potential, ±3 kJ/mol)

reaction,type,heat of reaction (kJ/mol)
CC(=O)c1ccc(Br)s1 + O[N+](=O)[O-] → CC(=O)c1sc(Br)cc1[N+](=O)[O-] + O,nitration of the aromatic ring with nitric acid,-90
FC(F)CSSCCc1ccccc1 + O[N+](=O)[O-] → O=[N+]([O-])c1ccccc1CCSSCC(F)F + O,nitration of the aromatic ring with nitric acid,-116
C#CCNC(=O)OCC#C + ClCl → C#CCOC(=O)NC(Cl)C#C + Cl,chlorination of a saturated carbon,-118
CCOc1cccc(C(F)(F)F)c1 + ClCl → CCOc1cc(C(F)(F)F)ccc1Cl + Cl,chlorination of the aromatic ring,-115
O=C1OC(C(F)(F)F)CC1Cl + ClCl → O=C1OC(C(F)(F)F)CC1(Cl)Cl + Cl,chlorination of a saturated carbon,-101
C#Cc1cc2ccc(C3CC3)cc2o1 + [H][H] → C=Cc1cc2ccc(C3CC3)cc2o1,hydrogenation of the C#C bond to C=C,-188